**Calculated conformers (gas phase, atoms numbered as in the SMILES, hydrogens last, machine-learned potential, ±0.004 eV)**

O=S(=O)(c1ccccc1)[C@@H]1CC[C@@H]2O[C@@H]2[C@H]1CSc1nnon1

conformer: shape | ΔE (eV)
1: O1-S2-C4-C5 -11°; O1-S2-C10-C11 55°; C15-C16-C17-S18 81°; C16-C17-S18-C19 -66°; C17-S18-C19-N20 -55° | 0.000
2: O1-S2-C4-C5 26°; O1-S2-C10-C11 -53°; C15-C16-C17-S18 66°; C16-C17-S18-C19 -96°; C17-S18-C19-N20 177° | 0.009
3: O1-S2-C4-C5 156°; O1-S2-C10-C11 175°; C15-C16-C17-S18 -54°; C16-C17-S18-C19 -71°; C17-S18-C19-N20 -11° | 0.038
4: O1-S2-C4-C5 158°; O1-S2-C10-C11 177°; C15-C16-C17-S18 -68°; C16-C17-S18-C19 101°; C17-S18-C19-N20 178° | 0.041
5: O1-S2-C4-C5 158°; O1-S2-C10-C11 179°; C15-C16-C17-S18 -76°; C16-C17-S18-C19 174°; C17-S18-C19-N20 178° | 0.046

O=S(=O)(c1ccccc1)[C@@H]1CCC[C@@H](F)C1

1: O1-S2-C4-C5 -169°; O1-S2-C10-C11 70°; S2 on C10 equatorial; F15 on C14 axial | 0.000
2: O1-S2-C4-C5 25°; O1-S2-C10-C11 -51°; S2 on C10 equatorial; F15 on C14 axial | 0.019
3: O1-S2-C4-C5 -165°; O1-S2-C10-C11 75°; S2 on C10 axial; F15 on C14 equatorial | 0.072
4: O1-S2-C4-C5 -154°; O1-S2-C10-C11 -47°; S2 on C10 axial; F15 on C14 equatorial | 0.175
5: O1-S2-C4-C5 -15°; O1-S2-C10-C11 55° | 0.256

O=S(=O)(c1ccccc1)[C@@H]1CCC[C@H](F)C1

1: O1-S2-C4-C5 24°; O1-S2-C10-C11 -51°; S2 on C10 equatorial; F15 on C14 equatorial | 0.000
2: O1-S2-C4-C5 16°; O1-S2-C10-C11 69°; S2 on C10 equatorial; F15 on C14 equatorial | 0.001
3: O1-S2-C4-C5 -153°; O1-S2-C10-C11 -70°; S2 on C10 axial; F15 on C14 axial | 0.184
4: O1-S2-C4-C5 151°; O1-S2-C10-C11 -75°; S2 on C10 axial; F15 on C14 axial | 0.185
5: O1-S2-C4-C5 163°; O1-S2-C10-C11 40°; S2 on C10 axial; F15 on C14 axial | 0.192

O=S(=O)(c1ccccc1)[C@@H]1CCC[C@@H]2CC[C@@H]21

1: O1-S2-C4-C5 -35°; O1-S2-C10-C11 -64°; S2 on C10 equatorial; C15 on C14 axial; C16 on C17 axial | 0.000
2: O1-S2-C4-C5 33°; O1-S2-C10-C11 -178°; S2 on C10 equatorial; C15 on C14 axial; C16 on C17 axial | 0.004
3: O1-S2-C4-C5 -16°; O1-S2-C10-C11 175°; S2 on C10 equatorial; C15 on C14 axial; C16 on C17 axial | 0.030
4: O1-S2-C4-C5 18°; O1-S2-C10-C11 71° | 0.125
5: O1-S2-C4-C5 34°; O1-S2-C10-C11 -172° | 0.129